Calculated positions (Å), molecules relaxed and distorted. Atoms in the order of the SMILES, hydrogens last

# O=C(OCO)OCBr

Relaxed:
{"atoms": ["O", "C", "O", "C", "O", "O", "C", "Br", "H", "H", "H", "H", "H"],
 "positions": [[1.031, 0.234, 0.186], [-0.156, 0.054, 0.093], [-0.77, -0.672, -0.826], [0.14, -1.25, -1.788], [0.956, -2.205, -1.227], [-1.086, 0.553, 0.924], [-0.592, 1.414, 1.913], [-0.387, 3.221, 1.235], [-0.511, -1.735, -2.505], [0.7, -0.434, -2.239], [1.629, -1.741, -0.72], [-1.338, 1.456, 2.693], [0.384, 1.105, 2.263]]}

0.226 eV higher:
{"atoms": ["O", "C", "O", "C", "O", "O", "C", "Br", "H", "H", "H", "H", "H"],
 "positions": [[1.03, 0.257, 0.179], [-0.156, 0.062, 0.101], [-0.786, -0.666, -0.811], [0.145, -1.234, -1.791], [0.976, -2.177, -1.194], [-1.117, 0.522, 0.93], [-0.59, 1.427, 1.878], [-0.409, 3.227, 1.236], [-0.51, -1.778, -2.488], [0.705, -0.426, -2.246], [1.635, -1.779, -0.734], [-1.324, 1.466, 2.714], [0.402, 1.094, 2.228]]}

# C#CC[C@@H](N)C[Si](C)(C)C

Relaxed:
{"atoms": ["C", "C", "C", "C", "N", "C", "Si", "C", "C", "C", "H", "H", "H", "H", "H", "H", "H", "H", "H", "H", "H", "H", "H", "H", "H", "H", "H"],
 "positions": [[-4.229, 2.161, -0.311], [-3.558, 1.215, 0.022], [-2.681, 0.112, 0.406], [-1.224, 0.349, -0.035], [-0.657, 1.594, 0.472], [-0.338, -0.818, 0.381], [1.476, -0.663, -0.117], [1.589, 0.055, -1.837], [2.199, -2.391, -0.105], [2.431, 0.393, 1.091], [-4.84, 2.98, -0.6], [-3.05, -0.817, -0.033], [-2.704, -0.01, 1.492], [-1.223, 0.426, -1.126], [-0.584, 1.548, 1.483], [-1.278, 2.367, 0.263], [-0.398, -0.942, 1.471], [-0.737, -1.743, -0.047], [1.182, 1.066, -1.853], [2.627, 0.104, -2.17], [1.038, -0.549, -2.56], [1.695, -3.036, -0.827], [2.103, -2.852, 0.879], [3.261, -2.374, -0.359], [2.085, 1.424, 1.054], [3.497, 0.379, 0.854], [2.318, 0.026, 2.113]]}

0.485 eV higher:
{"atoms": ["C", "C", "C", "C", "N", "C", "Si", "C", "C", "C", "H", "H", "H", "H", "H", "H", "H", "H", "H", "H", "H", "H", "H", "H", "H", "H", "H"],
 "positions": [[-4.194, 2.155, -0.315], [-3.533, 1.252, 0.024], [-2.722, 0.096, 0.355], [-1.206, 0.343, -0.022], [-0.637, 1.547, 0.462], [-0.371, -0.817, 0.386], [1.459, -0.665, -0.102], [1.6, 0.058, -1.849], [2.22, -2.382, -0.108], [2.436, 0.406, 1.075], [-4.838, 2.989, -0.609], [-3.065, -0.791, -0.017], [-2.673, -0.013, 1.474], [-1.219, 0.45, -1.132], [-0.572, 1.563, 1.494], [-1.255, 2.374, 0.259], [-0.402, -0.907, 1.478], [-0.734, -1.753, -0.083], [1.16, 1.06, -1.842], [2.626, 0.081, -2.166], [1.034, -0.544, -2.542], [1.706, -3.045, -0.837], [2.106, -2.835, 0.899], [3.276, -2.345, -0.358], [2.065, 1.437, 1.035], [3.464, 0.379, 0.877], [2.343, 0.047, 2.086]]}

# C=C[C@@H](OC/C=C/S(C)(=O)=O)[S@@](C)=O

10.880 eV higher:
{"atoms": ["C", "C", "C", "O", "C", "C", "C", "S", "C", "O", "O", "S", "C", "O", "H", "H", "H", "H", "H", "H", "H", "H", "H", "H", "H", "H", "H", "H"],
 "positions": [[0.647, 2.913, 2.436], [0.547, 1.466, 2.194], [0.557, 0.646, 1.229], [0.51, 1.615, -0.12], [-0.735, 1.934, -0.634], [-1.517, 0.808, -1.319], [-0.724, -0.329, -1.966], [-1.262, -1.506, -2.914], [-0.955, -2.939, -2.178], [-2.761, -1.184, -3.088], [-0.384, -1.488, -4.08], [2.163, -0.327, 0.976], [1.688, -1.102, 2.465], [1.755, -1.244, 0.023], [0.704, 3.268, 3.542], [1.032, 3.252, 1.775], [0.19, 0.979, 3.143], [-0.203, 0.187, 0.999], [-1.288, 2.109, 0.197], [-0.604, 2.842, -1.259], [-2.414, 0.847, -1.778], [0.488, -0.216, -1.764], [0.124, -2.942, -1.9], [-1.23, -3.56, -2.923], [-1.337, -2.786, -1.228], [0.868, -1.438, 2.614], [2.633, -1.806, 2.614], [2.087, -0.321, 3.353]]}

Relaxed:
{"atoms": ["C", "C", "C", "O", "C", "C", "C", "S", "C", "O", "O", "S", "C", "O", "H", "H", "H", "H", "H", "H", "H", "H", "H", "H", "H", "H", "H", "H"],
 "positions": [[0.699, 2.847, 2.427], [0.388, 1.555, 2.342], [0.48, 0.779, 1.066], [0.532, 1.599, -0.073], [-0.756, 1.901, -0.588], [-1.301, 0.818, -1.468], [-0.558, -0.179, -1.936], [-1.258, -1.381, -2.999], [-0.959, -2.875, -2.11], [-2.675, -1.166, -3.078], [-0.473, -1.42, -4.198], [2.036, -0.201, 0.951], [1.843, -1.081, 2.505], [1.81, -1.212, -0.111], [0.625, 3.376, 3.366], [1.023, 3.397, 1.554], [0.058, 1.011, 3.218], [-0.314, 0.028, 0.982], [-1.451, 2.112, 0.23], [-0.645, 2.821, -1.163], [-2.35, 0.876, -1.741], [0.491, -0.314, -1.709], [0.101, -2.932, -1.875], [-1.252, -3.686, -2.773], [-1.562, -2.875, -1.207], [0.862, -1.553, 2.54], [2.618, -1.843, 2.501], [1.992, -0.403, 3.343]]}

# C=C[C@@H](CC(=O)O)N/C=C/CC#N

3.000 eV higher:
{"atoms": ["C", "C", "C", "C", "C", "O", "O", "N", "C", "C", "C", "C", "N", "H", "H", "H", "H", "H", "H", "H", "H", "H", "H", "H", "H"],
 "positions": [[-0.033, -0.611, 2.465], [-0.156, -1.09, 1.094], [0.744, -0.582, -0.016], [1.484, -1.763, -0.638], [0.734, -3.018, -1.196], [-0.354, -2.862, -1.688], [1.454, -4.116, -1.422], [-0.03, -0.134, -1.079], [-0.532, 1.211, -1.027], [-0.329, 2.153, -0.104], [-0.992, 3.572, -0.007], [-1.746, 3.669, 1.127], [-2.279, 4.042, 2.101], [-0.567, -1.06, 3.083], [0.659, 0.085, 2.65], [-1.074, -1.637, 0.887], [1.47, 0.01, 0.425], [2.238, -1.511, -1.381], [2.071, -2.261, 0.182], [0.867, -4.643, -1.894], [-0.588, -0.639, -1.601], [-1.19, 1.487, -1.797], [0.323, 1.873, 0.682], [-1.633, 3.657, -0.89], [-0.171, 4.327, -0.052]]}

Relaxed:
{"atoms": ["C", "C", "C", "C", "C", "O", "O", "N", "C", "C", "C", "C", "N", "H", "H", "H", "H", "H", "H", "H", "H", "H", "H", "H", "H"],
 "positions": [[-0.035, -0.652, 2.323], [-0.179, -1.086, 1.073], [0.706, -0.655, -0.067], [1.531, -1.814, -0.621], [0.712, -2.914, -1.24], [-0.443, -2.836, -1.579], [1.437, -4.032, -1.409], [-0.035, -0.027, -1.149], [-0.6, 1.221, -0.97], [-0.34, 2.107, 0.0], [-0.962, 3.474, -0.006], [-1.732, 3.736, 1.217], [-2.322, 3.937, 2.191], [-0.698, -0.975, 3.112], [0.749, 0.045, 2.591], [-0.979, -1.772, 0.819], [1.42, 0.081, 0.31], [2.204, -1.447, -1.399], [2.148, -2.249, 0.164], [0.856, -4.674, -1.839], [-0.62, -0.681, -1.645], [-1.296, 1.489, -1.756], [0.32, 1.875, 0.823], [-1.632, 3.584, -0.859], [-0.209, 4.26, -0.086]]}

# CCC(=O)SCc1ccc(F)cc1

8.284 eV higher:
{"atoms": ["C", "C", "C", "O", "S", "C", "C", "C", "C", "C", "F", "C", "C", "H", "H", "H", "H", "H", "H", "H", "H", "H", "H", "H"],
 "positions": [[4.167, 1.392, 1.037], [3.243, 0.493, 0.273], [1.717, 0.241, 0.755], [0.966, 1.281, 1.146], [1.281, -1.447, 0.677], [-0.698, -1.175, 1.238], [-1.725, -0.671, 0.204], [-2.078, -1.668, -0.529], [-3.027, -1.457, -1.416], [-3.366, -0.122, -1.935], [-4.104, 0.261, -2.803], [-2.827, 0.894, -1.039], [-1.748, 0.679, -0.19], [4.183, 1.05, 2.173], [4.94, 1.615, 0.276], [3.519, 2.252, 1.032], [2.9, 0.67, -0.914], [3.666, -0.704, 0.142], [-0.411, -0.284, 2.146], [-0.996, -1.932, 1.676], [-1.761, -2.498, -0.243], [-3.655, -2.098, -2.174], [-2.966, 1.943, -1.36], [-1.327, 1.719, 0.535]]}

Relaxed:
{"atoms": ["C", "C", "C", "O", "S", "C", "C", "C", "C", "C", "F", "C", "C", "H", "H", "H", "H", "H", "H", "H", "H", "H", "H", "H"],
 "positions": [[3.99, 1.379, 0.883], [3.148, 0.35, 0.144], [1.748, 0.262, 0.708], [1.128, 1.217, 1.11], [1.1, -1.388, 0.706], [-0.583, -1.058, 1.302], [-1.539, -0.699, 0.203], [-2.162, -1.699, -0.542], [-3.042, -1.385, -1.569], [-3.286, -0.05, -1.838], [-4.139, 0.265, -2.828], [-2.689, 0.97, -1.122], [-1.81, 0.635, -0.097], [4.132, 1.088, 1.922], [4.969, 1.473, 0.417], [3.502, 2.35, 0.869], [3.035, 0.629, -0.906], [3.609, -0.638, 0.162], [-0.498, -0.256, 2.033], [-0.89, -1.97, 1.808], [-1.958, -2.739, -0.317], [-3.534, -2.149, -2.152], [-2.912, 1.998, -1.364], [-1.322, 1.415, 0.47]]}

# CC/C=N\C(=O)Cc1ccc(OC)cc1

0.589 eV higher:
{"atoms": ["C", "C", "C", "N", "C", "O", "C", "C", "C", "C", "C", "O", "C", "C", "C", "H", "H", "H", "H", "H", "H", "H", "H", "H", "H", "H", "H", "H", "H", "H"],
 "positions": [[-1.71, 1.22, 1.181], [-0.616, 1.31, 2.194], [-0.366, -0.029, 2.925], [0.756, -0.637, 2.947], [1.945, -0.132, 2.38], [2.567, 0.785, 2.928], [2.395, -0.891, 1.187], [1.493, -0.582, 0.014], [0.548, -1.556, -0.407], [-0.296, -1.248, -1.491], [-0.203, -0.066, -2.144], [-0.996, 0.293, -3.209], [-1.952, -0.638, -3.622], [0.717, 0.889, -1.768], [1.553, 0.597, -0.719], [-1.925, 2.23, 0.73], [-2.644, 0.877, 1.644], [-1.432, 0.559, 0.398], [-0.878, 2.039, 2.996], [0.339, 1.722, 1.794], [-1.213, -0.415, 3.367], [3.434, -0.482, 0.985], [2.419, -1.92, 1.357], [0.499, -2.468, 0.099], [-1.022, -2.015, -1.773], [-2.671, -0.864, -2.877], [-2.45, -0.19, -4.441], [-1.457, -1.559, -3.95], [0.783, 1.856, -2.252], [2.308, 1.34, -0.366]]}

Relaxed:
{"atoms": ["C", "C", "C", "N", "C", "O", "C", "C", "C", "C", "C", "O", "C", "C", "C", "H", "H", "H", "H", "H", "H", "H", "H", "H", "H", "H", "H", "H", "H", "H"],
 "positions": [[-1.705, 1.225, 1.186], [-0.59, 1.342, 2.222], [-0.341, 0.024, 2.887], [0.747, -0.628, 2.95], [1.937, -0.123, 2.407], [2.565, 0.774, 2.921], [2.407, -0.871, 1.173], [1.499, -0.601, 0.001], [0.553, -1.529, -0.414], [-0.301, -1.271, -1.488], [-0.212, -0.053, -2.155], [-0.991, 0.307, -3.208], [-1.944, -0.639, -3.651], [0.73, 0.894, -1.744], [1.571, 0.619, -0.682], [-1.922, 2.195, 0.744], [-2.622, 0.849, 1.64], [-1.416, 0.544, 0.385], [-0.884, 2.052, 3.0], [0.326, 1.719, 1.77], [-1.206, -0.437, 3.362], [3.423, -0.539, 0.965], [2.418, -1.936, 1.397], [0.475, -2.476, 0.102], [-1.019, -2.02, -1.785], [-2.667, -0.868, -2.867], [-2.454, -0.18, -4.491], [-1.461, -1.562, -3.978], [0.786, 1.833, -2.276], [2.301, 1.357, -0.373]]}